Interaction energies, calculated (isolated molecules, molecules kept rigid in the shapes that they have in contact, zero with the same shapes far apart, machine-learned potential, ±0.4 kJ/mol):

**CC(=O)/C=C/F and uracil (O=c1cc[nH]c(=O)[nH]1), O···H**

distance (Å),energy (kJ/mol)
1.44,-16.6
1.64,-42.9
1.84,-48.6
2.04,-45.7
2.24,-39.8
2.54,-30.5
2.84,-22.9
3.34,-14.4
3.84,-9.5
4.84,-4.6
5.84,-2.6
7.84,-1.2

**O=C(O)C1CC1 and acetonitrile (CC#N), H···N**

distance (Å),energy (kJ/mol)
1.57,-13.6
1.77,-32.9
1.97,-37.1
2.17,-34.9
2.37,-30.5
2.67,-23.5
2.97,-17.7
3.47,-11.2
3.97,-7.3
4.97,-3.5
5.97,-1.8
7.97,-0.7